**Calculated electron affinities of radicals (isolated molecules, 298.15 K, ±0.6 kcal/mol)**

radical: anion, electron affinity (kcal/mol)
CCC[C](C(=O)NCS(C)(=O)=O)c1ccccc1: CCC[C-](C(=O)NCS(C)(=O)=O)c1ccccc1, 53.9
CCCC(C(=O)[N]CS(C)(=O)=O)c1ccccc1: CCCC(C(=O)[N-]CS(C)(=O)=O)c1ccccc1, 86.1
CCCC(C(=O)N[CH]S(C)(=O)=O)c1ccccc1: CCCC(C(=O)N[CH-]S(C)(=O)=O)c1ccccc1, 48.7
[CH2]S(=O)(=O)CNC(=O)C(CCC)c1ccccc1: [CH2-]S(=O)(=O)CNC(=O)C(CCC)c1ccccc1, 59.8
CCC[C](Cc1ccccc1)C(=O)NCF: CCC[C-](Cc1ccccc1)C(=O)NCF, 41.5
CCCC(Cc1ccccc1)C(=O)[N]CF: CCCC(Cc1ccccc1)C(=O)[N-]CF, 74.9
CCC[C](Cl)C(=O)NCC(=O)OC: CCC[C-](Cl)C(=O)NCC(=O)OC, 40.9
CCCC(Cl)C(=O)[N]CC(=O)OC: CCCC(Cl)C(=O)[N-]CC(=O)OC, 77.0
CCCC(Cl)C(=O)N[CH]C(=O)OC: CCCC(Cl)C(=O)N[CH-]C(=O)OC, 42.2
CCC[C](OC(C)=O)C(=O)NCOC(C)=O: CCC[C-](OC(C)=O)C(=O)NCOC(C)=O, 39.2
[CH2]C(=O)OC(CCC)C(=O)NCOC(C)=O: [CH2-]C(=O)OC(CCC)C(=O)NCOC(C)=O, 56.4
CCCC(OC(C)=O)C(=O)[N]COC(C)=O: CCCC(OC(C)=O)C(=O)[N-]COC(C)=O, 77.9
[CH2]C(=O)OCNC(=O)C(CCC)OC(C)=O: [CH2-]C(=O)OCNC(=O)C(CCC)OC(C)=O, 54.9
CCC[C](OC(C)=O)C(=O)NCS: CCC[C-](OC(C)=O)C(=O)NCS, 43.1
[CH2]C(=O)OC(CCC)C(=O)NCS: [CH2-]C(=O)OC(CCC)C(=O)NCS, 55.8
CCCC(OC(C)=O)C(=O)[N]CS: CCCC(OC(C)=O)C(=O)[N-]CS, 75.7
CCCC(OC(C)=O)C(=O)NC[S]: CCCC(OC(C)=O)C(=O)NC[S-], 61.4
CCC[C](SC)C(=O)NCSC: CCC[C-](SC)C(=O)NCSC, 47.0
CCCC(SC)C(=O)[N]CSC: CCCC(SC)C(=O)[N-]CSC, 72.8
CCC[N]C(=O)C(C#N)CNC(C)=O: CCC[N-]C(=O)C(C#N)CNC(C)=O, 84.6
CCCNC(=O)[C](C#N)CNC(C)=O: CCCNC(=O)[C-](C#N)CNC(C)=O, 66.9
CCCNC(=O)C(C#N)C[N]C(C)=O: CCCNC(=O)C(C#N)C[N-]C(C)=O, 84.8
[CH2]C(=O)NCC(C#N)C(=O)NCCC: [CH2-]C(=O)NCC(C#N)C(=O)NCCC, 56.6
CCC[N]C(=O)C(CC)C(C)C: CCC[N-]C(=O)C(CC)C(C)C, 63.8
CCCNC(=O)[C](CC)C(C)C: CCCNC(=O)[C-](CC)C(C)C, 31.4